Molecules relaxed and distorted: calculated positions (Å); atoms in the order of the SMILES, hydrogens last

## C#C[C@@H]1CC[C@H](c2ccc(C)cc2)CC1

0.65 eV higher:
Positions:
C1 -2.13 3.74 0.88
C2 -2.61 2.70 0.38
C3 -3.12 1.52 -0.24
C4 -3.01 0.28 0.72
C5 -1.54 -0.08 1.03
C6 -0.85 -0.35 -0.31
C7 0.58 -0.76 -0.11
C8 1.52 0.12 0.44
C9 2.84 -0.26 0.67
C10 3.32 -1.50 0.34
C11 4.78 -1.84 0.52
C12 2.45 -2.36 -0.28
C13 1.09 -2.00 -0.51
C14 -0.95 0.78 -1.32
C15 -2.39 1.16 -1.54
H16 -1.74 4.62 1.29
H17 -4.19 1.67 -0.42
H18 -3.53 0.55 1.67
H19 -3.51 -0.55 0.32
H20 -1.01 0.79 1.47
H21 -1.46 -0.91 1.63
H22 -1.37 -1.22 -0.80
H23 1.22 1.12 0.74
H24 3.56 0.47 1.11
H25 5.18 -1.34 1.31
H26 5.36 -1.59 -0.38
H27 4.89 -2.94 0.65
H28 2.72 -3.41 -0.54
H29 0.39 -2.73 -0.91
H30 -0.41 1.66 -0.91
H31 -0.49 0.54 -2.30
H32 -2.94 0.33 -2.01
H33 -2.50 1.99 -2.23

Relaxed:
Positions:
C1 -2.15 3.72 0.85
C2 -2.60 2.72 0.36
C3 -3.13 1.49 -0.24
C4 -3.00 0.31 0.73
C5 -1.54 -0.07 0.97
C6 -0.83 -0.39 -0.35
C7 0.61 -0.77 -0.13
C8 1.52 0.12 0.44
C9 2.85 -0.23 0.65
C10 3.31 -1.50 0.29
C11 4.76 -1.87 0.48
C12 2.41 -2.39 -0.28
C13 1.08 -2.03 -0.48
C14 -0.96 0.79 -1.32
C15 -2.42 1.16 -1.56
H16 -1.76 4.61 1.28
H17 -4.19 1.66 -0.45
H18 -3.49 0.55 1.68
H19 -3.53 -0.54 0.30
H20 -1.03 0.76 1.46
H21 -1.48 -0.93 1.64
H22 -1.33 -1.25 -0.80
H23 1.19 1.11 0.73
H24 3.53 0.48 1.09
H25 5.18 -1.36 1.34
H26 5.35 -1.60 -0.39
H27 4.87 -2.95 0.63
H28 2.74 -3.38 -0.56
H29 0.39 -2.75 -0.92
H30 -0.43 1.65 -0.92
H31 -0.48 0.53 -2.27
H32 -2.94 0.32 -2.02
H33 -2.49 2.01 -2.24

## CN(C)[C@H]1C(=O)OC[C@H]1S

0.33 eV higher:
Positions:
C1 -0.92 0.17 -2.09
N2 -0.90 0.21 -0.63
C3 -1.91 -0.70 -0.11
C4 0.39 -0.15 -0.09
C5 1.55 0.78 -0.48
O6 1.69 1.45 -1.46
O7 2.50 0.70 0.48
C8 2.03 -0.10 1.57
C9 0.51 -0.13 1.43
S10 -0.21 1.37 2.15
H11 -0.71 -0.84 -2.47
H12 -1.92 0.46 -2.42
H13 -0.20 0.86 -2.49
H14 -2.88 -0.44 -0.54
H15 -1.70 -1.75 -0.37
H16 -1.99 -0.62 0.97
H17 0.66 -1.04 -0.39
H18 2.45 -1.10 1.48
H19 2.37 0.36 2.49
H20 0.09 -1.02 1.90
H21 -0.96 1.66 1.07

Relaxed:
Positions:
C1 -0.92 0.17 -2.09
N2 -0.90 0.21 -0.63
C3 -1.91 -0.70 -0.11
C4 0.39 -0.15 -0.09
C5 1.55 0.78 -0.48
O6 1.69 1.45 -1.46
O7 2.50 0.70 0.48
C8 2.03 -0.10 1.57
C9 0.51 -0.13 1.43
S10 -0.21 1.37 2.15
H11 -0.71 -0.84 -2.47
H12 -1.92 0.46 -2.42
H13 -0.20 0.86 -2.49
H14 -2.88 -0.44 -0.54
H15 -1.70 -1.75 -0.37
H16 -1.99 -0.62 0.97
H17 0.70 -1.16 -0.42
H18 2.45 -1.10 1.48
H19 2.37 0.36 2.49
H20 0.09 -1.02 1.90
H21 -0.96 1.66 1.07

## C=C[C@H](OC/C=C\N)C(C)C

Relaxed:
Positions:
C1 0.22 0.22 -2.74
C2 0.37 0.84 -1.57
C3 0.20 0.17 -0.24
O4 -0.76 0.86 0.55
C5 -2.09 0.81 0.02
C6 -2.68 -0.57 -0.04
C7 -2.48 -1.52 0.88
N8 -1.62 -1.45 1.96
C9 1.48 0.11 0.59
C10 2.50 -0.82 -0.06
C11 2.08 1.48 0.86
H12 -0.05 -0.83 -2.78
H13 0.36 0.74 -3.67
H14 0.63 1.90 -1.54
H15 -0.15 -0.86 -0.41
H16 -2.66 1.45 0.69
H17 -2.11 1.27 -0.97
H18 -3.31 -0.81 -0.88
H19 -2.97 -2.48 0.77
H20 -1.88 -1.99 2.77
H21 -1.27 -0.53 2.17
H22 1.18 -0.33 1.55
H23 2.81 -0.43 -1.03
H24 3.39 -0.90 0.56
H25 2.09 -1.82 -0.21
H26 1.33 2.16 1.26
H27 2.90 1.41 1.57
H28 2.48 1.92 -0.06

4.26 eV higher:
Positions:
C1 0.21 0.17 -2.71
C2 0.31 0.88 -1.69
C3 0.18 0.16 -0.34
O4 -0.73 0.81 0.57
C5 -2.07 0.80 0.07
C6 -2.66 -0.56 0.01
C7 -2.48 -1.57 0.85
N8 -1.56 -1.47 1.91
C9 1.38 0.06 0.70
C10 2.45 -0.82 -0.09
C11 2.06 1.44 0.82
H12 0.03 -0.86 -2.72
H13 0.31 0.81 -3.61
H14 0.53 1.76 -1.43
H15 -0.13 -0.88 -0.39
H16 -2.59 1.38 0.60
H17 -2.14 1.09 -0.94
H18 -3.23 -0.77 -0.89
H19 -2.86 -2.52 0.83
H20 -1.99 -1.92 2.74
H21 -1.18 -0.62 2.23
H22 1.11 -0.34 1.50
H23 2.78 -0.43 -1.07
H24 3.38 -0.78 0.61
H25 2.04 -1.65 -0.24
H26 1.27 2.10 1.39
H27 2.86 1.37 1.53
H28 2.52 1.99 -0.01

## CCC(=O)CC(=O)O

Relaxed:
Positions:
C1 -0.06 1.95 1.59
C2 -0.74 0.82 0.83
C3 0.21 0.02 -0.03
O4 1.40 0.27 -0.07
C5 -0.42 -1.11 -0.82
C6 0.46 -1.98 -1.71
O7 -0.03 -2.87 -2.35
O8 1.76 -1.71 -1.75
H9 -0.78 2.48 2.20
H10 0.73 1.56 2.24
H11 0.41 2.65 0.90
H12 -1.53 1.20 0.18
H13 -1.23 0.12 1.51
H14 -1.20 -0.69 -1.45
H15 -0.93 -1.77 -0.13
H16 1.94 -0.94 -1.16

0.59 eV higher:
Positions:
C1 -0.02 1.98 1.58
C2 -0.72 0.80 0.77
C3 0.28 0.04 -0.04
O4 1.43 0.27 -0.12
C5 -0.38 -1.07 -0.85
C6 0.46 -1.97 -1.73
O7 -0.06 -2.89 -2.41
O8 1.77 -1.71 -1.77
H9 -0.73 2.49 2.21
H10 0.77 1.55 2.21
H11 0.39 2.67 0.89
H12 -1.57 1.20 0.15
H13 -1.17 0.16 1.51
H14 -1.19 -0.73 -1.49
H15 -0.96 -1.78 -0.10
H16 1.95 -0.96 -1.09

## CO/C=C\[C@H]1C[C@H]1N

1.13 eV higher:
Positions:
C1 -1.19 -2.63 -2.15
O2 -0.79 -1.77 -0.99
C3 0.29 -1.03 -1.21
C4 0.70 -0.11 -0.35
C5 -0.16 0.31 0.89
C6 0.53 0.71 2.19
C7 -0.03 1.78 1.37
N8 0.90 2.65 0.65
H9 -2.14 -3.11 -1.88
H10 -1.41 -1.99 -3.02
H11 -0.42 -3.22 -2.33
H12 0.84 -1.28 -2.13
H13 1.64 0.39 -0.50
H14 -1.09 -0.20 0.99
H15 1.69 0.57 2.18
H16 0.14 0.24 3.08
H17 -0.88 2.04 1.84
H18 0.37 3.08 -0.06
H19 1.14 3.39 1.33

Relaxed:
Positions:
C1 -1.21 -2.54 -2.13
O2 -0.90 -1.71 -1.03
C3 0.27 -1.02 -1.18
C4 0.66 -0.09 -0.31
C5 -0.12 0.31 0.87
C6 0.59 0.61 2.17
C7 -0.04 1.72 1.39
N8 0.86 2.63 0.72
H9 -2.14 -3.05 -1.89
H10 -1.34 -1.96 -3.04
H11 -0.42 -3.28 -2.29
H12 0.87 -1.29 -2.05
H13 1.61 0.41 -0.50
H14 -1.08 -0.17 0.96
H15 1.67 0.58 2.15
H16 0.13 0.29 3.09
H17 -0.97 2.12 1.78
H18 0.40 3.07 -0.07
H19 1.15 3.36 1.35

## CO[P@](=O)(O)OCCO

1.29 eV higher:
Positions:
C1 -2.03 0.17 2.35
O2 -0.62 -0.13 2.28
P3 0.05 -0.48 0.82
O4 -0.69 -1.53 0.10
O5 1.47 -0.87 1.33
O6 0.17 0.85 0.12
C7 0.10 0.90 -1.39
C8 1.35 0.30 -1.96
O9 1.67 -0.97 -1.54
H10 -2.30 0.25 3.25
H11 -2.60 -0.62 1.86
H12 -2.23 1.08 1.70
H13 2.01 -1.08 0.47
H14 -0.02 1.92 -1.56
H15 -0.75 0.28 -1.69
H16 2.26 1.04 -1.64
H17 1.31 0.50 -3.05
H18 0.88 -1.51 -1.49

Relaxed:
Positions:
C1 -2.02 0.16 2.27
O2 -0.62 -0.14 2.22
P3 0.00 -0.52 0.84
O4 -0.72 -1.50 0.03
O5 1.44 -0.92 1.32
O6 0.14 0.88 0.10
C7 0.11 0.90 -1.33
C8 1.40 0.36 -1.92
O9 1.69 -0.96 -1.49
H10 -2.27 0.31 3.31
H11 -2.59 -0.68 1.87
H12 -2.23 1.06 1.70
H13 1.97 -1.12 0.53
H14 -0.02 1.94 -1.62
H15 -0.74 0.31 -1.68
H16 2.24 0.97 -1.59
H17 1.34 0.42 -3.01
H18 0.87 -1.48 -1.54